# Calculated bond lengths and angles of O=C(O)/C=N\C[C@H]1CO1 (gas phase, atoms numbered as in the SMILES, hydrogens last)

bond: length (Å)
O1=C2: 1.200
C2-O3: 1.333
C2-C4: 1.514
C4=N5: 1.270
N5-C6: 1.454
C6-C7: 1.506
C7-C8: 1.460
C8-O9: 1.441
O9-C7: 1.438

angle: value (degrees)
O1-C2-O3: 122.6
O1-C2-C4: 120.0
O3-C2-C4: 117.4
C2-C4-N5: 128.0
C4-N5-C6: 119.4
N5-C6-C7: 111.3
C6-C7-C8: 122.5
C6-C7-O9: 115.7
C8-C7-O9: 59.6
C7-C8-O9: 59.4
C8-O9-C7: 60.9